Calculated geometry (gas phase, Å, at the energy minimum):

**C/C=C\[C@H](O)Oc1ccccc1, C10H12O2**

Rotational constants (GHz): 2.639, 0.442, 0.406

24
C/C=C\[C@H](O)Oc1ccccc1 C10H12O2
H -1.5004 -0.4730 2.4520
H -2.0574 -4.0444 0.4650
H -0.6961 -4.4005 1.5099
H -0.6398 3.1441 0.5341
H 2.1740 1.2550 -3.0508
H 1.3199 -1.1855 1.8416
C -1.1496 -1.2204 1.7528
C -1.5727 -2.4827 1.8392
H -0.4825 -3.2912 0.1629
C 1.0997 0.8514 -1.2477
C 1.5531 1.6783 -2.2739
C -0.0207 2.7501 -0.2587
O -0.2156 0.6792 0.8030
H -0.4624 -1.0313 -0.2901
C 1.2325 3.0279 -2.3000
H -2.2674 -2.7265 2.6344
O 1.1185 -1.2346 0.9033
H 0.1877 4.6102 -1.2879
C -0.1791 -0.7285 0.7192
H 1.5936 3.6594 -3.0984
C -1.1769 -3.6071 0.9365
C 0.4452 3.5605 -1.2820
C 0.3018 1.3945 -0.2450
H 1.3946 -0.1852 -1.2192

**C/C=C\[C@H](O)c1ccc(F)cc1, C10H11FO**

Rotational constants (GHz): 2.003, 0.481, 0.410

23
C/C=C\[C@H](O)c1ccc(F)cc1 C10H11FO
H -1.2098 -1.7350 3.6725
H 0.0178 0.5758 -3.0466
F 0.8570 -3.2416 3.3382
C 1.1282 -2.1839 1.2595
C -0.6933 -1.5834 2.7365
C 0.6784 -1.2436 0.3433
C 0.4282 -2.3331 2.4443
C -1.1323 -0.6456 1.8051
H -2.0101 -0.0520 2.0073
H 1.7112 1.0057 -3.2649
C -0.8903 0.5548 -0.4151
H 0.2765 2.2130 0.3888
H 1.2175 -1.1059 -0.5853
H 0.4606 2.1369 -3.7366
C 0.7307 1.3937 -2.9860
O -2.1491 1.0801 -0.0038
H 2.0007 -2.7911 1.0709
C -0.4515 -0.4691 0.6056
C 0.1157 1.6616 -0.5312
C 0.7889 2.0210 -1.6283
H 1.4702 2.8595 -1.5346
H -1.0068 0.0469 -1.3755
H -2.3387 1.8353 -0.5639

**CC[C@H](O)/C=C/Br, C5H9BrO**

Rotational constants (GHz): 3.492, 0.640, 0.562

16
CC[C@H](O)/C=C/Br C5H9BrO
H -1.0243 2.0295 -0.4009
C 0.1893 0.9214 1.0081
H 0.5855 1.6427 -1.0001
H -0.5440 -2.1378 1.5958
O -0.2600 -1.2480 1.8166
H 0.3731 2.9168 0.1977
C -0.3435 -0.4515 0.6386
H -1.3892 -0.3528 0.3237
C 0.4420 -1.0846 -0.4705
H -1.1675 -1.3052 -1.8419
C 0.0235 1.9346 -0.1139
Br 0.8421 -2.2384 -3.0285
H -0.3451 1.2475 1.9007
C -0.1205 -1.4448 -1.6179
H 1.4985 -1.2482 -0.2929
H 1.2400 0.8188 1.2854

**CC[C@H](O)/C=C\C#N, C6H9NO**

Rotational constants (GHz): 2.676, 1.389, 1.142

17
CC[C@H](O)/C=C\C#N C6H9NO
H 1.1872 0.0068 -1.6445
N -2.6881 -1.6599 -1.1646
H 1.5315 1.7082 -1.9338
C 0.7551 1.3066 0.0410
H -0.9693 0.3517 2.5661
H 0.4377 2.3345 0.2170
C -1.6937 -1.8130 -0.5898
H -0.1340 1.1343 -1.9274
O -0.2877 0.8500 2.1098
H -0.0965 -3.0375 0.1368
C 0.8398 1.0212 -1.4509
H 1.1160 -1.2547 1.2423
C -0.4673 -2.0232 0.1184
H -1.2188 0.5073 0.2855
H 1.7313 1.1889 0.5157
C -0.2366 0.4061 0.7575
C 0.1934 -1.0275 0.7211

**CC[C@H](O)/C=C/C(C)C, C8H16O**

Rotational constants (GHz): 2.516, 0.763, 0.615

25
CC[C@H](O)/C=C/C(C)C C8H16O
H 2.3110 2.5840 -1.5494
H -0.6484 0.9984 -3.2075
H -0.9257 1.1721 -0.0819
H 1.0530 -0.6220 2.2529
H -1.2923 -2.5853 2.5255
C 1.6148 2.1343 -0.8415
H 2.1877 1.6868 -0.0305
H 1.0022 2.9337 -0.4207
H 0.4397 -1.5051 -0.6567
H 1.3686 0.3006 -1.9264
O -2.0396 -2.3663 0.1574
C -0.2530 -0.8006 -0.2031
C 0.7320 1.0967 -1.5322
C -0.0329 1.7333 -2.6907
H -1.8448 -0.5707 1.1793
H -0.6885 2.5250 -2.3233
C -0.5252 -2.0766 1.9405
H 0.7212 -1.6397 3.6536
C -1.2177 -1.3789 0.7833
H -0.3864 -0.3395 3.2250
H 0.1279 -2.8502 1.5318
C 0.2626 -1.1155 2.8171
C -0.2197 0.4867 -0.5486
H -2.4005 -1.9772 -0.6421
H 0.6540 2.1760 -3.4119